## Calculated bond strengths of NCc1cccc(C(=O)CC(F)(F)F)c1 (isolated molecules, 298.15 K, ±3 kJ/mol)

| bond | radicals formed | bond dissociation enthalpy (kJ/mol) |
| --- | --- | --- |
| C-F | NCc1cccc(C(=O)C[C](F)F)c1 + [F] | 530 |
| C-H | NCc1c[c]cc(C(=O)CC(F)(F)F)c1 + [H] | 472 |
| C-H | NCc1[c]ccc(C(=O)CC(F)(F)F)c1 + [H] | 472 |
| C-H | NCc1[c]c(C(=O)CC(F)(F)F)ccc1 + [H] | 470 |
| C-H | NCc1cc[c]c(C(=O)CC(F)(F)F)c1 + [H] | 469 |
| N-H | [NH]Cc1cccc(C(=O)CC(F)(F)F)c1 + [H] | 420 |
| C-C | NCc1c[c]ccc1 + O=[C]CC(F)(F)F | 414 |
| C-H | NCc1cccc(C(=O)[CH]C(F)(F)F)c1 + [H] | 412 |
| C-C | [CH2]N + O=C(CC(F)(F)F)c1c[c]ccc1 | 403 |
| C-C | [CH2]C(=O)c1cccc(CN)c1 + F[C](F)F | 386 |
| C-C | NCc1cccc([C]=O)c1 + [CH2]C(F)(F)F | 350 |
| C-H | N[CH]c1cccc(C(=O)CC(F)(F)F)c1 + [H] | 337 |
| C-N | [NH2] + [CH2]c1cccc(C(=O)CC(F)(F)F)c1 | 311 |